Heats of reaction (computed, gas phase, 298.15 K, ±3 kJ/mol):

reaction	heat of reaction (kJ/mol)
C#CCC=CC(=O)C(F)Cl + hydrogen chloride, Cl -> C#CCC=CC(=O)CF + chlorine, ClCl	120
C#CCC=CC(CF)=NO + water, O -> C#CCC=CC(=O)CF + hydroxylamine, NO	47
C#CCC(Br)C(Br)C(=O)CF -> C#CCC=CC(=O)CF + bromine, BrBr	103
C#CCC=CC(O)(CF)OC -> C#CCC=CC(=O)CF + methanol, CO	38
C#CCC(Cl)CC(=O)CN(C)C -> C#CCC=CC(=O)CN(C)C + hydrogen chloride, Cl	56
C#CCC=CC(CN(C)C)=NO + water, O -> C#CCC=CC(=O)CN(C)C + hydroxylamine, NO	49
C#CC(Cl)C=CC(=O)CN(C)C + hydrogen chloride, Cl -> C#CCC=CC(=O)CN(C)C + chlorine, ClCl	104
C#CCCC(O)C(=O)CN(C)C -> C#CCC=CC(=O)CN(C)C + water, O	41
C#CCCC(O)C(=O)COC(C)=O -> C#CCC=CC(=O)COC(C)=O + water, O	47
C#CCC=CC(O)(C#N)COC(C)=O -> C#CCC=CC(=O)COC(C)=O + hydrogen cyanide, C#N	40
C#CCC=CC(COC(C)=O)=NC + water, O -> C#CCC=CC(=O)COC(C)=O + methylamine, CN	5
C#CCC(Cl)CC(=O)COC(C)=O -> C#CCC=CC(=O)COC(C)=O + hydrogen chloride, Cl	63
C#CCCC(Cl)C(=O)CS -> C#CCC=CC(=O)CS + hydrogen chloride, Cl	49
C#CCC=CC(O)(C#N)CS -> C#CCC=CC(=O)CS + hydrogen cyanide, C#N	35
C#CCC(Br)C(Br)C(=O)CS -> C#CCC=CC(=O)CS + bromine, BrBr	103
C#CCC=CC(C)=O + methanethiol, CS -> C#CCC=CC(=O)CS + methane, C	-10
C#CCC=CC(Cc1ccccc1)=NO + water, O -> C#CCC=CC(=O)Cc1ccccc1 + hydroxylamine, NO	49
C#CCC=CC(=O)Cc1ccccc1Cl + hydrogen chloride, Cl -> C#CCC=CC(=O)Cc1ccccc1 + chlorine, ClCl	121
acetylene, C#C + CCC=CC(=O)Cc1ccccc1 -> C#CCC=CC(=O)Cc1ccccc1 + methane, C	-27
C#CCC(Br)C(Br)C(=O)Cc1ccccc1 -> C#CCC=CC(=O)Cc1ccccc1 + bromine, BrBr	110
C=CCC(C=CCBr)=NO + water, O -> C=CCC(=O)C=CCBr + hydroxylamine, NO	55
C=CCC(=O)C=CCCl + hydrogen bromide, Br -> C=CCC(=O)C=CCBr + hydrogen chloride, Cl	-11
C=CCC(=O)C=CC(Cl)Br + hydrogen chloride, Cl -> C=CCC(=O)C=CCBr + chlorine, ClCl	106
C=CCC(O)(O)C=CCBr -> C=CCC(=O)C=CCBr + water, O	25
C=CCC(O)(C=CCC(=O)OC)OC -> C=CCC(=O)C=CCC(=O)OC + methanol, CO	37
C=CCC(=O)CCCC(=O)OC -> C=CCC(=O)C=CCC(=O)OC + hydrogen, [H][H]	125
C=CCC(O)C=CCC(=O)OC -> C=CCC(=O)C=CCC(=O)OC + hydrogen, [H][H]	52
C=CCC(=O)C(Br)C(Br)CC(=O)OC -> C=CCC(=O)C=CCC(=O)OC + bromine, BrBr	110
CC(C)(C)CC=CC(=O)CC1CC=CCC1 -> C=CCC(=O)C=CCC(C)(C)C + 1,3-butadiene, C=CC=C	169
C=CC(Cl)C(=O)C=CCC(C)(C)C + hydrogen chloride, Cl -> C=CCC(=O)C=CCC(C)(C)C + chlorine, ClCl	115
C=CCC(=O)CCCC(C)(C)C -> C=CCC(=O)C=CCC(C)(C)C + hydrogen, [H][H]	110
C=CCC(O)(O)C=CCC(C)(C)C -> C=CCC(=O)C=CCC(C)(C)C + water, O	15
C=CCC(=O)C=CC(Cl)C(C)=O + hydrogen chloride, Cl -> C=CCC(=O)C=CCC(C)=O + chlorine, ClCl	110
C=CCC(=O)CCCC(C)=O -> C=CCC(=O)C=CCC(C)=O + hydrogen, [H][H]	122
CC(=O)CC=CC(=O)CC(C)O -> C=CCC(=O)C=CCC(C)=O + water, O	62
CC(=O)CC=CC(=O)CC1CC=CCC1 -> C=CCC(=O)C=CCC(C)=O + 1,3-butadiene, C=CC=C	170
C=CCC(O)(C#N)C=CCC(C)C -> C=CCC(=O)C=CCC(C)C + hydrogen cyanide, C#N	42
C=CCC(=O)C=CCC(C)CCl + hydrogen chloride, Cl -> C=CCC(=O)C=CCC(C)C + chlorine, ClCl	120
C=CCC(=O)CC(O)CC(C)C -> C=CCC(=O)C=CCC(C)C + water, O	38
CCCC(=O)C=CCC(C)C -> C=CCC(=O)C=CCC(C)C + hydrogen, [H][H]	130
C=CCC(O)(C#N)C=CCC(F)(F)F -> C=CCC(=O)C=CCC(F)(F)F + hydrogen cyanide, C#N	45
C=CCC=O + CC=CCC(F)(F)F -> C=CCC(=O)C=CCC(F)(F)F + methane, C	-38
C=CCC(=O)C(Cl)CCC(F)(F)F -> C=CCC(=O)C=CCC(F)(F)F + hydrogen chloride, Cl	54
C=CCC(O)(O)C=CCC(F)(F)F -> C=CCC(=O)C=CCC(F)(F)F + water, O	26
C=CCC(=O)C1CC=CCC1CC(N)=O -> C=CCC(=O)C=CCC(N)=O + 1,3-butadiene, C=CC=C	158
C=CCC(O)C=CCC(N)=O -> C=CCC(=O)C=CCC(N)=O + hydrogen, [H][H]	56
C=CC(Cl)C(=O)C=CCC(N)=O + hydrogen chloride, Cl -> C=CCC(=O)C=CCC(N)=O + chlorine, ClCl	113
C=CCC(O)(C=CCC(N)=O)OC -> C=CCC(=O)C=CCC(N)=O + methanol, CO	33